# Calculated bond dissociation enthalpy by substituent (isolated molecules, 298.15 K, machine-learned potential, ±2 kJ/mol)

substituent	molecule	product	bond dissociation enthalpy (kJ/mol)
dimethylamino	CN(C)c1nc2ccc(S)cc2[nH]1	CN(C)C1=Nc2ccc(S)cc2[N]1 + [H]	340
mercapto	Sc1ccc2nc(S)[nH]c2c1	SC1=Nc2ccc(S)cc2[N]1 + [H]	380
hydroxy	Oc1nc2ccc(S)cc2[nH]1	OC1=Nc2ccc(S)cc2[N]1 + [H]	381
fluoro	Fc1nc2ccc(S)cc2[nH]1	FC1=Nc2ccc(S)cc2[N]1 + [H]	382
phenyl	Sc1ccc2nc(-c3ccccc3)[nH]c2c1	Sc1ccc2c(c1)[N]C(c1ccccc1)=N2 + [H]	385
acetamido	CC(=O)Nc1nc2ccc(S)cc2[nH]1	CC(=O)NC1=Nc2ccc(S)cc2[N]1 + [H]	389
vinyl	C=Cc1nc2ccc(S)cc2[nH]1	C=CC1=Nc2ccc(S)cc2[N]1 + [H]	389
hydroxymethyl	OCc1nc2ccc(S)cc2[nH]1	OCC1=Nc2ccc(S)cc2[N]1 + [H]	393
ethyl	CCc1nc2ccc(S)cc2[nH]1	CCC1=Nc2ccc(S)cc2[N]1 + [H]	394
isopropyl	CC(C)c1nc2ccc(S)cc2[nH]1	CC(C)C1=Nc2ccc(S)cc2[N]1 + [H]	398
ethynyl	C#Cc1nc2ccc(S)cc2[nH]1	C#CC1=Nc2ccc(S)cc2[N]1 + [H]	399
trifluoromethyl	FC(F)(F)c1nc2ccc(S)cc2[nH]1	FC(F)(F)C1=Nc2ccc(S)cc2[N]1 + [H]	401
benzyl	Sc1ccc2nc(Cc3ccccc3)[nH]c2c1	Sc1ccc2c(c1)[N]C(Cc1ccccc1)=N2 + [H]	401
aminomethyl	NCc1nc2ccc(S)cc2[nH]1	NCC1=Nc2ccc(S)cc2[N]1 + [H]	403
nitro	O=[N+]([O-])c1nc2ccc(S)cc2[nH]1	O=[N+]([O-])C1=Nc2ccc(S)cc2[N]1 + [H]	412
methylsulfonyl	CS(=O)(=O)c1nc2ccc(S)cc2[nH]1	CS(=O)(=O)C1=Nc2ccc(S)cc2[N]1 + [H]	415
formyl	O=Cc1nc2ccc(S)cc2[nH]1	O=CC1=Nc2ccc(S)cc2[N]1 + [H]	422
carboxy	O=C(O)c1nc2ccc(S)cc2[nH]1	O=C(O)C1=Nc2ccc(S)cc2[N]1 + [H]	425
acetyl	CC(=O)c1nc2ccc(S)cc2[nH]1	CC(=O)C1=Nc2ccc(S)cc2[N]1 + [H]	426
carbamoyl	NC(=O)c1nc2ccc(S)cc2[nH]1	NC(=O)C1=Nc2ccc(S)cc2[N]1 + [H]	428

substituent	molecule	product	bond dissociation enthalpy (kJ/mol)
4-aminophenyl	Nc1ccc(NC(=O)N[N+](=O)[O-])cc1	Nc1ccc(NC(=O)[N][N+](=O)[O-])cc1 + [H]	422
hydroxy	O=C(NO)N[N+](=O)[O-]	O=C([N][N+](=O)[O-])NO + [H]	430
propynyl	CC#CNC(=O)N[N+](=O)[O-]	CC#CNC(=O)[N][N+](=O)[O-] + [H]	440
ethyl	CCNC(=O)N[N+](=O)[O-]	CCNC(=O)[N][N+](=O)[O-] + [H]	441
dimethylphosphino	CP(C)NC(=O)N[N+](=O)[O-]	CP(C)NC(=O)[N][N+](=O)[O-] + [H]	441
acetyl	CC(=O)NC(=O)N[N+](=O)[O-]	CC(=O)NC(=O)[N][N+](=O)[O-] + [H]	443
acetoxy	CC(=O)ONC(=O)N[N+](=O)[O-]	CC(=O)ONC(=O)[N][N+](=O)[O-] + [H]	446
H	NC(=O)N[N+](=O)[O-]	NC(=O)[N][N+](=O)[O-] + [H]	446

substituent	molecule	product	bond dissociation enthalpy (kJ/mol)
H	Nc1ccncn1	Nc1[c]cncn1 + [H]	477
methoxycarbonyl	COC(=O)c1nccc(N)n1	COC(=O)c1nc[c]c(N)n1 + [H]	478
ethyl	CCc1nccc(N)n1	CCc1nc[c]c(N)n1 + [H]	478
methyl	Cc1nccc(N)n1	Cc1nc[c]c(N)n1 + [H]	479
vinyl	C=Cc1nccc(N)n1	C=Cc1nc[c]c(N)n1 + [H]	479
carbamoyl	NC(=O)c1nccc(N)n1	NC(=O)c1nc[c]c(N)n1 + [H]	479
aminomethyl	NCc1nccc(N)n1	NCc1nc[c]c(N)n1 + [H]	479
methylthio	CSc1nccc(N)n1	CSc1nc[c]c(N)n1 + [H]	481
mercapto	Nc1ccnc(S)n1	Nc1[c]cnc(S)n1 + [H]	481
nitro	Nc1ccnc([N+](=O)[O-])n1	Nc1[c]cnc([N+](=O)[O-])n1 + [H]	483
amino	Nc1ccnc(N)n1	Nc1[c]cnc(N)n1 + [H]	484
dimethylamino	CN(C)c1nccc(N)n1	CN(C)c1nc[c]c(N)n1 + [H]	484
hydroxy	Nc1ccnc(O)n1	Nc1[c]cnc(O)n1 + [H]	485